## Reaction thermochemistry (calculated, gas phase, 298.15 K, machine-learned potential, ±3 kJ/mol)

reaction: type, reaction enthalpy (kJ/mol)
O=[N+]([O-])c1cnc(F)nc1 + nitric acid (O[N+](=O)[O-]) = O=[N+]([O-])c1cnc(F)nc1[N+](=O)[O-] + water (O): nitration of the aromatic ring with nitric acid, -68
O=[N+]([O-])c1cnc(F)nc1 + 3 hydrogen ([H][H]) = Nc1cnc(F)nc1 + 2 water (O): reduction of the nitro group with hydrogen, -473
N#Cc1ccc(C(O)CC(=O)CS)cc1 = N#Cc1ccc(C(=O)CC(=O)CS)cc1 + hydrogen ([H][H]): loss of hydrogen from the alcohol, 70
N#Cc1ccc(C(O)CC(=O)CS)cc1 + methylamine (CN) = CN=C(CS)CC(O)c1ccc(C#N)cc1 + water (O): imine formation with methylamine, -6
COC(=O)c1ccncc1SC + chlorine (ClCl) = CSc1cnccc1C(=O)OCCl + hydrogen chloride (Cl): chlorination of a saturated carbon, -117
COC(=O)c1ccncc1SC + chlorine (ClCl) = COC(=O)c1ccncc1SCCl + hydrogen chloride (Cl): chlorination of a saturated carbon, -115
CS(=O)(=O)c1ncco1 + chlorine (ClCl) = CS(=O)(=O)c1nc(Cl)co1 + hydrogen chloride (Cl): chlorination of the aromatic ring, -106
CS(=O)(=O)c1ncco1 + nitric acid (O[N+](=O)[O-]) = CS(=O)(=O)c1ncc([N+](=O)[O-])o1 + water (O): nitration of the aromatic ring with nitric acid, -81
Nc1cccc(S(=O)(=O)NCCl)c1 + nitric acid (O[N+](=O)[O-]) = Nc1cccc(S(=O)(=O)NCCl)c1[N+](=O)[O-] + water (O): nitration of the aromatic ring with nitric acid, -109
Nc1cccc(S(=O)(=O)NCCl)c1 + chlorine (ClCl) = Nc1cccc(S(=O)(=O)NCCl)c1Cl + hydrogen chloride (Cl): chlorination of the aromatic ring, -116
c1ccc2c(c1)CCS2 + chlorine (ClCl) = ClC1Cc2ccccc2S1 + hydrogen chloride (Cl): chlorination of a saturated carbon, -122
c1ccc2c(c1)CCS2 + nitric acid (O[N+](=O)[O-]) = O=[N+]([O-])c1ccc2c(c1)SCC2 + water (O): nitration of the aromatic ring with nitric acid, -128
C#CCC=CCCl + methane (C) = ethylacetylene (C#CCC) + C=CCCl: exchange of groups with methane, 19
C#CCC=CCCl + hydrogen bromide (Br) = C#CCCC(Br)CCl: addition of hydrogen bromide to the C=C bond, -78
FC(F)(F)c1ccc(C2C=CCCC2)cc1 + hydrogen bromide (Br) = FC(F)(F)c1ccc(C2CCCCC2Br)cc1: addition of hydrogen bromide to the C=C bond, -75
FC(F)(F)c1ccc(C2C=CCCC2)cc1 + water (O) = OC1CCCCC1c1ccc(C(F)(F)F)cc1: addition of water to the C=C bond, -44
COCCC(=O)C=C(O)CF + hydrogen bromide (Br) = COCCC(=O)C(Br)C(O)CF: addition of hydrogen bromide to the C=C bond, -7
COCCC(=O)C=C(O)CF + water (O) = COCCC(O)(O)C=C(O)CF: hydration of the carbonyl group, 17
C=CC1CC(C(C)(C)C)CCC1=O + hydrogen ([H][H]) = C=CC1CC(C(C)(C)C)CCC1O: hydrogenation of the C=O bond, -72
C=CC1CC(C(C)(C)C)CCC1=O + bromine (BrBr) = CC(C)(C)C1CCC(=O)C(C(Br)CBr)C1: addition of bromine to the C=C bond, -125
N#Cc1ccc(F)o1 + chlorine (ClCl) = N#Cc1cc(Cl)c(F)o1 + hydrogen chloride (Cl): chlorination of the aromatic ring, -95
N#Cc1ccc(F)o1 + nitric acid (O[N+](=O)[O-]) = N#Cc1cc([N+](=O)[O-])c(F)o1 + water (O): nitration of the aromatic ring with nitric acid, -88
C=CCNC(=O)OCCC + hydrogen bromide (Br) = CCCOC(=O)NCC(C)Br: addition of hydrogen bromide to the C=C bond, -90
C=CCNC(=O)OCCC + chlorine (ClCl) = C=CCNC(=O)OCC(C)Cl + hydrogen chloride (Cl): chlorination of a saturated carbon, -130